Calculated isomers of C9H15NO (gas phase, 298.15 K, machine-learned potential, ±0.2 kcal/mol):

{"isomer": "CCO[C@@H]1CC[C@@H](C#N)CC1", "delta_h_relative_to_the_lowest_isomer_listed_kcal_per_mol": 0.2}
{"isomer": "CCO[C@@H]1CC[C@H](C#N)CC1", "delta_h_relative_to_the_lowest_isomer_listed_kcal_per_mol": 0.0}